# Calculated conformers (gas phase, atoms numbered as in the SMILES, hydrogens last, ±0.1 kcal/mol)

## CC(=O)O[C@](N)(C#N)CCO

| conformer | shape | relative energy (kcal/mol) |
| --- | --- | --- |
| 1 | C1-C2-O4-C5 178°; C2-O4-C5-N6 60°; O4-C5-N6-H15 61°; O4-C5-C9-C10 176°; C5-C9-C10-O11 70°; hydrogen bond N6-H···O3 2.22 Å; hydrogen bond O11-H···N6 2.15 Å | 0.00 |
| 2 | C1-C2-O4-C5 179°; C2-O4-C5-N6 61°; O4-C5-N6-H15 -73°; O4-C5-C9-C10 -60°; C5-C9-C10-O11 -69°; hydrogen bond N6-H···O3 2.19 Å; hydrogen bond O11-H···N6 2.13 Å | 1.29 |
| 3 | C1-C2-O4-C5 -179°; C2-O4-C5-N6 61°; O4-C5-N6-H15 158°; O4-C5-C9-C10 174°; C5-C9-C10-O11 67°; hydrogen bond N6-H···O11 2.09 Å; hydrogen bond N6-H···O3 2.27 Å | 1.64 |
| 4 | C1-C2-O4-C5 179°; C2-O4-C5-N6 61°; O4-C5-N6-H15 66°; O4-C5-C9-C10 65°; C5-C9-C10-O11 86°; hydrogen bond N6-H···O3 2.24 Å | 2.09 |
| 5 | C1-C2-O4-C5 -174°; C2-O4-C5-N6 -64°; O4-C5-N6-H15 63°; O4-C5-C9-C10 42°; C5-C9-C10-O11 -77°; hydrogen bond N6-H···O3 2.28 Å | 2.37 |

## O=C(Nc1ccccc1)c1cccc2nnoc12

| conformer | shape | relative energy (kcal/mol) |
| --- | --- | --- |
| 1 | O1-C2-N3-C4 0°; C2-N3-C4-C5 0°; O1-C2-C10-C11 0° | 0.00 |
| 2 | O1-C2-N3-C4 -1°; C2-N3-C4-C5 -6°; O1-C2-C10-C11 141° | 5.43 |
| 3 | O1-C2-N3-C4 162°; C2-N3-C4-C5 143°; O1-C2-C10-C11 -38° | 5.77 |

## C#C[C@H]1CC[C@]2(CC3CCCCC3)CCC[C@H]12

| conformer | shape | relative energy (kcal/mol) |
| --- | --- | --- |
| 1 | C5-C6-C7-C8 62°; C6-C7-C8-C9 123°; C7 on C8 equatorial | 0.00 |
| 2 | C5-C6-C7-C8 -70°; C6-C7-C8-C9 65°; C7 on C8 equatorial | 0.37 |
| 3 | C5-C6-C7-C8 -170°; C6-C7-C8-C9 164°; C7 on C8 equatorial | 0.44 |
| 4 | C5-C6-C7-C8 -82°; C6-C7-C8-C9 -179°; C7 on C8 equatorial | 1.21 |
| 5 | C5-C6-C7-C8 -75°; C6-C7-C8-C9 58°; C7 on C8 equatorial | 2.87 |

## C#C[C@H]1CC[C@@]2(CC3CCCCC3)CCC[C@H]12

| conformer | shape | relative energy (kcal/mol) |
| --- | --- | --- |
| 1 | C5-C6-C7-C8 94°; C6-C7-C8-C9 -57°; C7 on C8 equatorial | 0.00 |
| 2 | C5-C6-C7-C8 46°; C6-C7-C8-C9 -179°; C7 on C8 equatorial | 0.19 |
| 3 | C5-C6-C7-C8 -67°; C6-C7-C8-C9 -169°; C7 on C8 equatorial | 4.41 |
| 4 | C5-C6-C7-C8 44°; C6-C7-C8-C9 -179° | 6.37 |
| 5 | C5-C6-C7-C8 62°; C6-C7-C8-C9 138° | 6.54 |